Relaxed molecules, calculated positions (Å). Atoms in the order of the SMILES, hydrogens last

NCCCOC=O

Angles: N1–C2–C3 110°, C2–C3–C4 113°, C3–C4–O5 111°, C4–O5–C6 116°, O5–C6–O7 126°

atom x y z
N1 0.815 -2.086 0.490
C2 1.116 -0.879 -0.280
C3 -0.170 -0.259 -0.803
C4 -1.082 0.229 0.302
O5 -0.470 1.315 1.035
C6 -0.593 2.523 0.483
O7 -1.153 2.778 -0.549
H8 0.530 -2.832 -0.130
H9 1.638 -2.412 0.978
H10 1.608 -0.171 0.388
H11 1.795 -1.057 -1.119
H12 -0.720 -1.003 -1.387
H13 0.055 0.567 -1.477
H14 -2.033 0.572 -0.096
H15 -1.233 -0.548 1.045
H16 -0.104 3.265 1.121

[C-]#[N+]CC(N)=O

Angles: C1–N2–C3 178°, N2–C3–C4 114°, C3–C4–N5 117°, C3–C4–O6 119°, N5–C4–O6 125°

atom x y z
C1 -0.716 1.998 -1.448
N2 -0.242 0.950 -1.231
C3 0.319 -0.316 -0.915
C4 0.234 -0.695 0.562
N5 -0.343 0.201 1.385
O6 0.684 -1.765 0.912
H7 -0.192 -1.091 -1.481
H8 1.370 -0.326 -1.195
H9 -0.706 1.074 1.050
H10 -0.410 -0.028 2.359

CN(CC(F)F)C(=O)Cc1ccc(N)cc1

Angles: C1–N2–C3 118°, C1–N2–C7 124°, C3–N2–C7 117°, N2–C3–C4 112°, C3–C4–F5 109°, C3–C4–F6 110°, F5–C4–F6 107°, N2–C7–O8 121°, N2–C7–C9 118°, O8–C7–C9 121°, C7–C9–C10 112°, C9–C10–C11 121°, C9–C10–C16 121°, C11–C10–C16 118°, C10–C11–C12 121°, C11–C12–C13 121°, C12–C13–N14 121°, C12–C13–C15 119°, N14–C13–C15 121°, C13–C15–C16 120°, C10–C16–C15 121°

atom x y z
C1 0.775 1.932 -0.811
N2 1.699 0.844 -1.086
C3 3.068 0.990 -0.637
C4 3.269 0.440 0.755
F5 4.569 0.606 1.113
F6 2.515 1.148 1.644
C7 1.326 -0.396 -1.514
O8 2.131 -1.317 -1.549
C9 -0.119 -0.609 -1.920
C10 -1.034 -0.681 -0.719
C11 -0.702 -1.476 0.379
C12 -1.535 -1.552 1.486
C13 -2.734 -0.836 1.523
N14 -3.545 -0.864 2.659
C15 -3.070 -0.041 0.427
C16 -2.228 0.032 -0.674
H17 0.447 1.931 0.228
H18 -0.097 1.857 -1.451
H19 1.273 2.876 -1.023
H20 3.729 0.449 -1.310
H21 3.333 2.045 -0.628
H22 3.009 -0.610 0.848
H23 -0.126 -1.551 -2.466
H24 -0.458 0.174 -2.598
H25 0.219 -2.044 0.366
H26 -1.257 -2.172 2.328
H27 -4.516 -0.672 2.479
H28 -3.436 -1.688 3.226
H29 -3.991 0.528 0.443
H30 -2.510 0.658 -1.512

F/C=C/[C@@H]1C[C@H]1[SiH3]

Angles: F1–C2–C3 121°, C2–C3–C4 123°, C3–C4–C5 120°, C3–C4–C6 121°, C5–C4–C6 60°, C4–C5–C6 60°, C4–C6–C5 59°, C4–C6–Si7 119°, C5–C6–Si7 119°

atom x y z
F1 3.595 -0.814 0.902
C2 2.276 -0.615 0.736
C3 1.740 -0.518 -0.470
C4 0.297 -0.281 -0.703
C5 -0.197 1.107 -0.981
C6 -0.559 0.427 0.325
Si7 -2.298 -0.136 0.604
H8 1.747 -0.551 1.676
H9 2.387 -0.622 -1.333
H10 -0.196 -1.062 -1.270
H11 -0.967 1.233 -1.728
H12 0.530 1.904 -0.929
H13 -0.022 0.809 1.184
H14 -2.356 -1.249 1.574
H15 -2.836 -0.598 -0.693
H16 -3.139 0.969 1.107

C=CC[C@@H]1O[C@@H]1C1CC1

Angles: C1–C2–C3 124°, C2–C3–C4 111°, C3–C4–O5 117°, C3–C4–C6 123°, O5–C4–C6 59°, C4–O5–C6 61°, C4–C6–O5 59°, C4–C6–C7 124°, O5–C6–C7 118°, C6–C7–C8 118°, C6–C7–C9 118°, C8–C7–C9 60°, C7–C8–C9 60°, C7–C9–C8 60°

atom x y z
C1 -0.625 -2.638 -2.140
C2 -0.185 -1.605 -1.424
C3 -0.513 -0.171 -1.714
C4 -1.318 0.426 -0.590
O5 -1.213 1.840 -0.381
C6 -0.707 0.957 0.630
C7 0.752 0.968 0.889
C8 1.249 0.227 2.102
C9 1.253 1.728 2.085
H10 -1.252 -2.490 -3.010
H11 -0.367 -3.654 -1.879
H12 0.437 -1.785 -0.553
H13 -1.077 -0.096 -2.645
H14 0.400 0.412 -1.837
H15 -2.334 0.049 -0.511
H16 -1.313 0.944 1.533
H17 1.389 0.967 0.017
H18 2.194 -0.288 2.024
H19 0.511 -0.267 2.716
H20 0.516 2.238 2.688
H21 2.202 2.233 2.000

COC/C=N/C(=O)C[N+](=O)[O-]

Angles: C1–O2–C3 112°, O2–C3–C4 111°, C3–C4–N5 121°, C4–N5–C6 119°, N5–C6–O7 125°, N5–C6–C8 114°, O7–C6–C8 121°, C6–C8–N9 111°, C8–N9–O10 116°, C8–N9–O11 118°, O10–N9–O11 126°

atom x y z
C1 2.469 0.591 -0.749
O2 2.358 -0.748 -1.206
C3 1.522 -1.515 -0.380
C4 0.087 -1.103 -0.517
N5 -0.672 -0.996 0.497
C6 -2.016 -0.671 0.306
O7 -2.834 -1.390 -0.206
C8 -2.427 0.640 0.961
N9 -1.358 1.664 0.813
O10 -0.993 1.895 -0.332
O11 -0.924 2.197 1.818
H12 3.156 1.095 -1.420
H13 2.867 0.618 0.269
H14 1.506 1.106 -0.766
H15 1.617 -2.550 -0.714
H16 1.816 -1.454 0.672
H17 -0.268 -0.898 -1.530
H18 -2.598 0.499 2.023
H19 -3.311 1.021 0.461